**Reaction thermochemistry (calculated, isolated molecules, 298.15 K, machine-learned potential, ±0.7 kcal/mol)**

{"reaction": "COC1CC(N(C)C)CO1 + ClCl ⇌ COC1OCC(N(C)C)C1Cl + Cl", "type": "chlorination of a saturated carbon", "reaction_enthalpy_kcal_per_mol": -28.4, "delta_g_kcal_per_mol": -27.3}
{"reaction": "COC1CC(N(C)C)CO1 + ClCl ⇌ COC1CC(Cl)(N(C)C)CO1 + Cl", "type": "chlorination of a saturated carbon", "reaction_enthalpy_kcal_per_mol": -35.5, "delta_g_kcal_per_mol": -34.6}